Vibrations of CCS(=O)(=O)NCC(N)=O, C4H10N2O3S, calculated (gas phase, harmonic):

Vibrational wavenumbers, cm⁻¹: 21, 56, 93, 125, 172, 229, 239, 263, 329, 344, 395, 408, 434, 474, 527, 542, 580, 648, 730, 750, 784, 859, 890, 1000, 1006, 1069, 1089, 1123, 1136, 1171, 1253, 1274, 1325, 1359, 1367, 1407, 1418, 1459, 1468, 1481, 1506, 1517, 1639, 1767, 3054, 3072, 3088, 3126, 3135, 3147, 3150, 3557, 3590, 3714
Zero-point energy: 100.6 kcal/mol
Entropy at 298.15 K (vibrations below 60 cm^-1 counted as 60): 436.7 J/(mol K)
Rotational constants (GHz): 2.119, 0.738, 0.663